Vibrations, computed (isolated molecules, harmonic)

**COCNC(=S)NN, C3H9N3OS**

Harmonic vibrations (cm^-1): 55, 75, 139, 172, 190, 210, 260, 279, 321, 427, 464, 563, 630, 647, 676, 765, 935, 1008, 1056, 1110, 1159, 1187, 1222, 1253, 1261, 1340, 1370, 1385, 1444, 1481, 1499, 1506, 1520, 1525, 1561, 1709, 3016, 3044, 3089, 3108, 3159, 3443, 3528, 3574, 3656
Zero-point energy: 88.7 kcal/mol
Entropy at 298.15 K (vibrations below 60 cm^-1 counted as 60): 404.1 J/(mol K)
Rotational constants (GHz): 2.824, 1.022, 0.853

**COCNC(=S)NN(C)C, C5H13N3OS**

Harmonic vibrations (cm^-1): 38, 62, 81, 92, 126, 156, 209, 247, 252, 278, 328, 377, 403, 464, 476, 539, 563, 598, 632, 678, 818, 901, 948, 1038, 1044, 1075, 1122, 1140, 1161, 1184, 1192, 1229, 1261, 1271, 1286, 1349, 1361, 1432, 1442, 1465, 1482, 1491, 1496, 1499, 1501, 1506, 1512, 1516, 1532, 1567, 2981, 2984, 3022, 3064, 3088, 3097, 3102, 3133, 3144, 3148, 3154, 3516, 3560
Zero-point energy: 123.5 kcal/mol
Entropy at 298.15 K (vibrations below 60 cm^-1 counted as 60): 456.7 J/(mol K)
Rotational constants (GHz): 1.551, 0.679, 0.570

**COCNC(=S)NOC(F)(F)F, C4H7F3N2O2S**

Harmonic vibrations (cm^-1): 30, 38, 72, 81, 97, 135, 193, 217, 243, 292, 325, 385, 447, 495, 515, 556, 576, 599, 622, 650, 679, 750, 828, 901, 951, 1034, 1066, 1137, 1150, 1185, 1216, 1241, 1254, 1268, 1304, 1348, 1371, 1430, 1479, 1492, 1501, 1508, 1513, 1582, 3024, 3067, 3092, 3140, 3156, 3565, 3614
Zero-point energy: 83.5 kcal/mol
Entropy at 298.15 K (vibrations below 60 cm^-1 counted as 60): 470.6 J/(mol K)
Rotational constants (GHz): 1.207, 0.468, 0.389

**COCNC(=S)NSC, C4H10N2OS2**

Harmonic vibrations (cm^-1): 37, 67, 76, 95, 135, 170, 200, 218, 271, 303, 374, 395, 516, 530, 578, 604, 661, 709, 786, 870, 949, 978, 979, 1053, 1137, 1155, 1183, 1216, 1255, 1310, 1347, 1351, 1419, 1465, 1475, 1486, 1488, 1499, 1508, 1510, 1570, 3020, 3044, 3066, 3086, 3137, 3139, 3149, 3150, 3543, 3604
Zero-point energy: 95.6 kcal/mol
Entropy at 298.15 K (vibrations below 60 cm^-1 counted as 60): 445.4 J/(mol K)
Rotational constants (GHz): 1.432, 0.789, 0.612

**COCNC(N)=S, C3H8N2OS**

Harmonic vibrations (cm^-1): 56, 88, 147, 222, 259, 325, 409, 449, 488, 503, 612, 644, 675, 817, 932, 1001, 1105, 1128, 1165, 1187, 1229, 1312, 1352, 1398, 1458, 1482, 1500, 1512, 1521, 1542, 1648, 3017, 3043, 3089, 3110, 3158, 3551, 3656, 3705
Zero-point energy: 77.9 kcal/mol
Entropy at 298.15 K (vibrations below 60 cm^-1 counted as 60): 374.3 J/(mol K)
Rotational constants (GHz): 5.015, 1.118, 1.066